Conformers of O=C(N[C@H]1CCC[C@H]2CC[C@@H]2C1)c1ccccc1Cl, calculated (gas phase, atoms numbered as in the SMILES, hydrogens last, ±0.4 kJ/mol):

{"conformer": "1", "shape": "O1-C2-N3-C4 -2°; C2-N3-C4-C5 77°; O1-C2-C13-C14 -22°", "relative_energy_kj_per_mol": 0.0}
{"conformer": "2", "shape": "O1-C2-N3-C4 -8°; C2-N3-C4-C5 154°; O1-C2-C13-C14 -33°", "relative_energy_kj_per_mol": 3.2}
{"conformer": "3", "shape": "O1-C2-N3-C4 1°; C2-N3-C4-C5 151°; O1-C2-C13-C14 27°", "relative_energy_kj_per_mol": 3.8}
{"conformer": "4", "shape": "O1-C2-N3-C4 1°; C2-N3-C4-C5 152°; O1-C2-C13-C14 19°", "relative_energy_kj_per_mol": 4.9}
{"conformer": "5", "shape": "O1-C2-N3-C4 -3°; C2-N3-C4-C5 -58°; O1-C2-C13-C14 -30°", "relative_energy_kj_per_mol": 7.7}